Conformers, calculated (gas phase, atoms numbered as in the SMILES, hydrogens last, ±0.1 kcal/mol)

**O=C1OC[C@@H](Cl)[C@H]1C1CCC1**

{"conformer": "1", "shape": "C5-C7-C8-C9 -167°", "relative_energy_kcal_per_mol": 0.00}
{"conformer": "2", "shape": "C5-C7-C8-C9 174°", "relative_energy_kcal_per_mol": 0.35}
{"conformer": "3", "shape": "C5-C7-C8-C9 -170°", "relative_energy_kcal_per_mol": 0.77}
{"conformer": "4", "shape": "C5-C7-C8-C9 -162°", "relative_energy_kcal_per_mol": 0.86}

**O=C1OC[C@@H](Cl)[C@@H]1[N+](=O)[O-]**

{"conformer": "1", "shape": "C5-C7-N8-O9 -40°", "relative_energy_kcal_per_mol": 0.00}
{"conformer": "2", "shape": "C5-C7-N8-O9 141°", "relative_energy_kcal_per_mol": 0.17}

**O=C1OC[C@@H](Cl)[C@H]1[N+](=O)[O-]**

{"conformer": "1", "shape": "C5-C7-N8-O9 -112°", "relative_energy_kcal_per_mol": 0.00}
{"conformer": "2", "shape": "C5-C7-N8-O9 95°", "relative_energy_kcal_per_mol": 2.57}